## Calculated geometry (gas phase, Å, at the energy minimum)

21
C8H11NO
H -2.1338 1.7892 -0.2548
H 0.9808 1.8841 1.9009
C -1.1851 -1.5348 -0.6700
N -1.1232 -1.2238 0.6901
H 0.0164 0.6819 -0.7437
C -0.1669 1.0378 0.2713
C 1.2114 -2.0680 -0.9475
H -1.4740 2.4752 1.2370
C 1.1386 1.5447 0.8758
H -0.2889 -3.4634 -0.5139
H 1.5201 2.3866 0.2998
H 3.3190 -1.2698 -0.7094
O -2.0460 -1.1186 -1.4071
H 1.8963 0.7626 0.8868
H -0.3511 -2.8005 -2.1567
C -0.6939 -0.0997 1.0960
C -0.1523 -2.5630 -1.1143
H -0.7266 0.0725 2.1726
H -0.8443 3.0003 -0.3242
C -1.2244 2.1416 0.2281
C 2.3278 -1.6347 -0.8168
SMILES: C#CCC(=O)/N=C\C(C)C

16
C7H6N2O
H 0.1391 -2.7427 -1.8561
C 0.7715 -2.0229 -1.3978
C -0.7486 0.5039 0.7452
C -2.0613 1.0986 0.3162
N 0.3379 1.0824 0.4545
C 2.3137 -0.1896 -0.2340
H 2.6148 0.5679 -0.9596
H 3.2085 -0.6248 0.2042
C -2.8475 0.1241 -0.4413
C 1.4943 -1.2032 -0.8914
C 1.5484 0.5059 0.8817
H -1.8757 1.9811 -0.2915
O 1.9702 0.6247 2.0022
H -0.7865 -0.4310 1.3061
H -2.6345 1.3931 1.1969
N -3.4443 -0.6674 -1.0352
SMILES: C#CCC(=O)/N=C/CC#N

16
C7H6N2O
N -0.8381 -1.4385 0.1148
C 0.9616 1.5065 1.4569
H -1.7109 -0.0891 2.2626
H 1.9583 1.8750 1.4622
N 3.2220 0.1301 -1.0323
C -0.1669 1.0846 1.4607
C 0.2062 -1.4775 -0.5979
C -1.6782 -0.3163 0.1382
H 0.8045 -2.3841 -0.5710
H -2.2639 1.3257 1.3474
C -1.5186 0.5351 1.3893
H 0.5995 -0.7162 -2.5479
C 2.1094 -0.0873 -1.2572
C 0.7004 -0.3808 -1.5140
O -2.5005 -0.0960 -0.7148
H 0.1154 0.5288 -1.3969
SMILES: C#CCC(=O)/N=C\CC#N